Reaction thermochemistry (computed, isolated molecules, 298.15 K, ±2 to 5 kJ/mol):

| reaction | type | reaction enthalpy (kJ/mol) | ΔG (kJ/mol) | log10 K |
| --- | --- | --- | --- | --- |
| O=S(=O)(CCl)c1ccc2ccc(Br)cc2n1 + Cl = CS(=O)(=O)c1ccc2ccc(Br)cc2n1 + ClCl | reverse of the chlorination of a saturated carbon | 97 | 92 | -16.2 |
| CS(=O)(=O)c1ccc2ccc(Br)c(Cl)c2n1 + Cl = CS(=O)(=O)c1ccc2ccc(Br)cc2n1 + ClCl | reverse of the chlorination of the aromatic ring | 107 | 104 | -18.2 |
| O=C(Nc1sncc1Cl)C1CC(CSc2ccccc2)OCC1Cl + Cl = O=C(Nc1ccns1)C1CC(CSc2ccccc2)OCC1Cl + ClCl | reverse of the chlorination of the aromatic ring | 120 | 119 | -20.9 |
| O=C(Nc1ccns1)C1CC(CSc2cccc([N+](=O)[O-])c2)OCC1Cl + O = O=C(Nc1ccns1)C1CC(CSc2ccccc2)OCC1Cl + O[N+](=O)[O-] | reverse of the nitration of the aromatic ring with nitric acid | 129 | 120 | -21.1 |
| CC(Cl)c1cccc2ccc(S(C)(=O)=O)cc12 + Cl = CCc1cccc2ccc(S(C)(=O)=O)cc12 + ClCl | reverse of the chlorination of a saturated carbon | 121 | 117 | -20.6 |
| CCc1cccc2cc(Cl)c(S(C)(=O)=O)cc12 + Cl = CCc1cccc2ccc(S(C)(=O)=O)cc12 + ClCl | reverse of the chlorination of the aromatic ring | 108 | 104 | -18.3 |
| CC1CCCC1 + CNO = ONCC1CCCC1 + C | reverse of the exchange of groups with methane | -17 | -8 | 1.5 |
| ONCC1CCCC1Cl + Cl = ONCC1CCCC1 + ClCl | reverse of the chlorination of a saturated carbon | 137 | 133 | -23.3 |